**Computed bond dissociation enthalpies of C#Cn1nnc(Br)n1 (gas phase, 298.15 K, ±0.5 kcal/mol)**

bond  radicals formed         bond dissociation enthalpy (kcal/mol)
C-N   [C]#C + BrC1=N[N]N=N1   116.9
C-Br  C#Cn1n[c]nn1 + [Br]     85.8
C-H   [C]#Cn1nnc(Br)n1 + [H]  131.9